A relaxed molecule, calculated positions (Å). Atoms in no particular order

{"atoms": ["H", "H", "H", "H", "H", "H", "H", "C", "O", "N", "H", "H", "C", "H", "C", "C", "C", "C", "O", "C", "C", "H", "H", "H", "C"],
 "positions": [[-0.5, -1.854, 2.734], [0.607, -3.201, 2.122], [-1.565, 0.044, 0.276], [-1.659, -1.039, -4.211], [-3.361, -1.563, -3.76], [-0.238, 0.264, -2.484], [1.925, -1.56, 0.874], [-1.012, 0.074, -1.749], [-2.878, 0.464, -3.332], [0.402, 0.701, 0.123], [1.512, 2.867, 0.868], [2.769, 3.031, 2.209], [-2.526, -0.899, -3.575], [-0.092, 0.407, 2.112], [2.197, 2.388, 1.554], [1.072, -1.251, 1.47], [-0.774, 0.237, -0.442], [1.94, 1.011, 1.959], [2.947, 1.299, 0.986], [-2.336, -0.317, -2.247], [0.758, 0.22, 1.448], [1.195, 0.716, -0.503], [-3.07, -0.557, -1.485], [2.331, 0.67, 2.911], [0.358, -2.15, 2.143]]}

Bonds of each atom but hydrogen, with their lengths:
C8: H6 1.084, C17 1.338, C20 1.468
O9: C13 1.429, C20 1.443
N10: C17 1.385, C21 1.454, H22 1.010
C13: H4 1.084, H5 1.083, O9 1.429, C20 1.462
C15: H11 1.081, H12 1.082, C18 1.458, O19 1.439
C16: H7 1.085, C21 1.504, C25 1.331
C17: H3 1.086, C8 1.338, N10 1.385
C18: C15 1.458, O19 1.430, C21 1.511, H24 1.084
O19: C15 1.439, C18 1.430
C20: C8 1.468, O9 1.443, C13 1.462, H23 1.085
C21: N10 1.454, H14 1.095, C16 1.504, C18 1.511
C25: H1 1.083, H2 1.080, C16 1.331

Double bonds: C8=C17, C16=C25

SMILES: C=C[C@H](N/C=C/[C@@H]1CO1)[C@@H]1CO1

Atoms in the order of the SMILES: C25, C16, C21, N10, C17, C8, C20, C13, O9, C18, C15, O19